Calculated tautomeric equilibria (gas phase, 298.15 K, machine-learned potential, ±1.7 kJ/mol)

| tautomer A | tautomer B | ΔH (A to B) (kJ/mol) | ΔG (A to B) (kJ/mol) |
| --- | --- | --- | --- |
| NC1CCCCC1C=O | NC1CCCCC1=CO | 25 | 26 |